Isomers of C18H22N4O, calculated (gas phase, 298.15 K, from a machine-learned potential, ±1.4 kJ/mol)

{"isomer": "CN(C)c1cccc(/N=N\\c2ccc([C@H](O)C3(C)CC3)cn2)c1", "relative_enthalpy_kj_per_mol": 34}
{"isomer": "CN(C)c1cccc(/N=N/c2ccc([C@H](O)C3(C)CC3)cn2)c1", "relative_enthalpy_kj_per_mol": 0}